Relaxed molecules: calculated positions (Å); atoms in the order of the SMILES, hydrogens last

**O=C(CS)OO[N+](=O)[O-]**

{"atoms": ["O", "C", "C", "S", "O", "O", "N", "O", "O", "H", "H", "H"],
 "positions": [[1.099, 0.423, 0.634], [0.07, 0.43, 0.042], [-0.217, 1.005, -1.318], [0.64, 2.567, -1.596], [-1.094, -0.174, 0.498], [-0.886, -0.753, 1.762], [-0.221, -2.078, 1.577], [-0.057, -2.588, 2.637], [0.025, -2.403, 0.462], [-1.281, 1.191, -1.434], [0.079, 0.256, -2.054], [1.841, 2.122, -1.209]]}

Bonds of each atom but hydrogen, with their lengths:
O1: C2 1.187
C2: O1 1.187, C3 1.504, O5 1.388
C3: C2 1.504, S4 1.803, H10 1.086, H11 1.091
S4: C3 1.803, H12 1.338
O5: C2 1.388, O6 1.406
O6: O5 1.406, N7 1.494
N7: O6 1.494, O8 1.188, O9 1.187
O8: N7 1.188
O9: N7 1.187

Double bonds: O1=C2, N7=O8

**[SiH3]/C=C/C=C\C=C\C1CCC1**

{"atoms": ["Si", "C", "C", "C", "C", "C", "C", "C", "C", "C", "C", "H", "H", "H", "H", "H", "H", "H", "H", "H", "H", "H", "H", "H", "H", "H", "H"],
 "positions": [[0.805, 4.494, -2.961], [0.435, 4.167, -1.179], [0.271, 2.923, -0.685], [-0.025, 2.643, 0.705], [-0.193, 1.416, 1.247], [-0.099, 0.149, 0.554], [-0.299, -1.032, 1.162], [-0.205, -2.354, 0.499], [-1.379, -3.357, 0.648], [-0.341, -4.496, 0.715], [0.706, -3.441, 1.129], [0.824, 3.203, -3.679], [2.115, 5.158, -3.122], [-0.218, 5.374, -3.563], [0.341, 4.996, -0.482], [0.359, 2.078, -1.36], [-0.122, 3.507, 1.353], [-0.42, 1.357, 2.306], [0.146, 0.15, -0.502], [-0.544, -1.038, 2.222], [0.044, -2.231, -0.556], [-1.874, -3.221, 1.61], [-2.129, -3.376, -0.14], [-0.53, -5.323, 1.396], [-0.128, -4.893, -0.276], [1.722, -3.53, 0.749], [0.739, -3.323, 2.213]]}

Bonds of each atom but hydrogen, with their lengths:
Si1: C2 1.849, H12 1.477, H13 1.477, H14 1.478
C2: Si1 1.849, C3 1.349, H15 1.087
C3: C2 1.349, C4 1.448, H16 1.085
C4: C3 1.448, C5 1.352, H17 1.084
C5: C4 1.352, C6 1.447, H18 1.085
C6: C5 1.447, C7 1.343, H19 1.084
C7: C6 1.343, C8 1.482, H20 1.088
C8: C7 1.482, C9 1.551, C11 1.552, H21 1.091
C9: C8 1.551, C10 1.542, H22 1.090, H23 1.088
C10: C9 1.542, C11 1.543, H24 1.088, H25 1.089
C11: C8 1.552, C10 1.543, H26 1.088, H27 1.091

Double bonds: C2=C3, C4=C5, C6=C7

**N/C=C/C=C\Cc1ccccc1**

{"atoms": ["N", "C", "C", "C", "C", "C", "C", "C", "C", "C", "C", "C", "H", "H", "H", "H", "H", "H", "H", "H", "H", "H", "H", "H", "H"],
 "positions": [[2.119, -2.427, 3.235], [0.844, -1.922, 3.02], [0.314, -1.61, 1.825], [-0.99, -0.99, 1.705], [-1.604, -0.619, 0.57], [-1.051, -0.764, -0.816], [-0.53, 0.54, -1.379], [-0.937, 0.995, -2.632], [-0.44, 2.186, -3.154], [0.475, 2.937, -2.428], [0.886, 2.492, -1.174], [0.384, 1.306, -0.654], [2.555, -2.841, 2.428], [2.216, -3.001, 4.053], [0.286, -1.718, 3.926], [0.889, -1.811, 0.927], [-1.507, -0.805, 2.642], [-2.572, -0.138, 0.647], [-1.829, -1.144, -1.481], [-0.249, -1.503, -0.827], [-1.648, 0.412, -3.203], [-0.77, 2.525, -4.126], [0.863, 3.861, -2.832], [1.596, 3.072, -0.601], [0.695, 0.971, 0.327]]}

Bonds of each atom but hydrogen, with their lengths:
N1: C2 1.388, H13 1.006, H14 1.004
C2: N1 1.388, C3 1.344, H15 1.083
C3: C2 1.344, C4 1.449, H16 1.085
C4: C3 1.449, C5 1.343, H17 1.086
C5: C4 1.343, C6 1.499, H18 1.084
C6: C5 1.499, C7 1.513, H19 1.092, H20 1.091
C7: C6 1.513, C8 1.394, C12 1.396
C8: C7 1.394, C9 1.392, H21 1.082
C9: C8 1.392, C10 1.389, H22 1.081
C10: C9 1.389, C11 1.393, H23 1.081
C11: C10 1.393, C12 1.389, H24 1.081
C12: C7 1.396, C11 1.389, H25 1.082

Double bonds: C2=C3, C4=C5
Aromatic bonds: C7:C8, C7:C12, C8:C9, C9:C10, C10:C11, C11:C12